## Computed conformers (gas phase, atoms numbered as in the SMILES, hydrogens last, ±0.1 kcal/mol)

### NN(C(=O)O)/C(=C\c1ncnc2c1NCN2)n1cnnn1

conformer	shape	energy above the lowest (kcal/mol)
1	H22-N1-N2-C3 131°; N1-N2-C3-O4 176°; N2-C3-O5-H24 3°; N1-N2-C6-C7 -72°; C6-C7-C8-N9 25°; hydrogen bond N1-H···N9 2.01 Å	0.00
2	H22-N1-N2-C3 -60°; N1-N2-C3-O4 -14°; N2-C3-O5-H24 176°; N1-N2-C6-C7 -93°; C6-C7-C8-N9 13°	0.65
3	H22-N1-N2-C3 82°; N1-N2-C3-O4 4°; N2-C3-O5-H24 -179°; N1-N2-C6-C7 -126°; C6-C7-C8-N9 -153°	2.20
4	H22-N1-N2-C3 -108°; N1-N2-C3-O4 173°; N2-C3-O5-H24 3°; N1-N2-C6-C7 -111°; C6-C7-C8-N9 38°	2.26
5	H22-N1-N2-C3 -61°; N1-N2-C3-O4 -167°; N2-C3-O5-H24 177°; N1-N2-C6-C7 87°; C6-C7-C8-N9 -10°	2.31

### C=CC/C(=N/O)C1CCC1

conformer	shape	energy above the lowest (kcal/mol)
1	C1-C2-C3-C4 119°; C2-C3-C4-N5 110°; C4-N5-O6-H16 180°; C3-C4-C7-C8 -120°	0.00
2	C1-C2-C3-C4 13°; C2-C3-C4-N5 -113°; C4-N5-O6-H16 -180°; C3-C4-C7-C8 106°	0.01
3	C1-C2-C3-C4 -20°; C2-C3-C4-N5 100°; C4-N5-O6-H16 -178°; C3-C4-C7-C8 114°	0.36
4	C1-C2-C3-C4 -116°; C2-C3-C4-N5 114°; C4-N5-O6-H16 179°; C3-C4-C7-C8 -2°	0.53
5	C1-C2-C3-C4 -128°; C2-C3-C4-N5 6°; C4-N5-O6-H16 179°; C3-C4-C7-C8 -3°	0.98

### C=CC/C(=N\O)C1CCC1

conformer	shape	energy above the lowest (kcal/mol)
1	C1-C2-C3-C4 115°; C2-C3-C4-N5 84°; C4-N5-O6-H16 178°; C3-C4-C7-C8 -177°	0.00
2	C1-C2-C3-C4 -118°; C2-C3-C4-N5 -79°; C4-N5-O6-H16 -178°; C3-C4-C7-C8 -173°	0.14
3	C1-C2-C3-C4 -114°; C2-C3-C4-N5 -83°; C4-N5-O6-H16 -179°; C3-C4-C7-C8 79°	0.62
4	C1-C2-C3-C4 -122°; C2-C3-C4-N5 -74°; C4-N5-O6-H16 -178°; C3-C4-C7-C8 -72°	0.92
5	C1-C2-C3-C4 115°; C2-C3-C4-N5 -95°; C4-N5-O6-H16 -179°; C3-C4-C7-C8 66°	1.18

### CS(=O)(=O)c1cccc2ccc(C(=O)O)cc12

conformer	shape	energy above the lowest (kcal/mol)
1	C1-S2-C5-C6 108°; C11-C12-C13-O14 2°; C12-C13-O15-H26 -179°	0.00
2	C1-S2-C5-C6 -110°; C11-C12-C13-O14 174°; C12-C13-O15-H26 180°	0.51
3	C1-S2-C5-C6 0°; C11-C12-C13-O14 0°; C12-C13-O15-H26 -180°	3.50
4	C1-S2-C5-C6 1°; C11-C12-C13-O14 -180°; C12-C13-O15-H26 180°	4.43
5	C1-S2-C5-C6 -106°; C11-C12-C13-O14 21°; C12-C13-O15-H26 8°	4.93